**Calculated conformers of CS(=O)(=O)CCO[C@]1(Cl)c2[nH]ncc2NCCC[C@H]1/C=N/O (gas phase, atoms numbered as in the SMILES, hydrogens last, machine-learned potential, ±0.4 kJ/mol)**

conformer	shape	energy above the lowest (kJ/mol)
1	C1-S2-C5-C6 -64°; S2-C5-C6-O7 -78°; C5-C6-O7-C8 167°; C6-O7-C8-Cl9 54°; C18-C19-C20-N21 -105°; hydrogen bond N11-H···O4 1.89 Å	0.00
2	C1-S2-C5-C6 166°; S2-C5-C6-O7 60°; C5-C6-O7-C8 108°; C6-O7-C8-Cl9 -43°; C18-C19-C20-N21 -123°; hydrogen bond N11-H···O3 1.93 Å	2.53
3	C1-S2-C5-C6 75°; S2-C5-C6-O7 -166°; C5-C6-O7-C8 172°; C6-O7-C8-Cl9 177°; C18-C19-C20-N21 -116°	2.67
4	C1-S2-C5-C6 171°; S2-C5-C6-O7 -87°; C5-C6-O7-C8 171°; C6-O7-C8-Cl9 52°; C18-C19-C20-N21 -119°; hydrogen bond N11-H···O3 1.93 Å	2.99
5	C1-S2-C5-C6 169°; S2-C5-C6-O7 -72°; C5-C6-O7-C8 -81°; C6-O7-C8-Cl9 -171°; C18-C19-C20-N21 -112°; hydrogen bond N11-H···O3 1.99 Å	9.17